Electron affinities of radicals (computed, isolated molecules, 298.15 K, machine-learned potential, ±0.5 kcal/mol)

radical	anion	electron affinity (kcal/mol)
CSN1C[C]1C(C)=O	CSN1C[C-]1C(C)=O	41.7
[CH2]C(=O)C1CN1SC	[CH2-]C(=O)C1CN1SC	47.8
CSN1CC1[S]	CSN1CC1[S-]	53.4